Conformers (calculated, isolated molecules, atoms numbered as in the SMILES, hydrogens last, ±0.004 eV):

CN(C)/C=C/C=C/C1CC1:

conformer: shape | relative energy (eV)
- 1: C1-N2-C4-C5 -9°; C4-C5-C6-C7 179°; C6-C7-C8-C9 144° | 0.000
- 2: C1-N2-C4-C5 -147°; C4-C5-C6-C7 179°; C6-C7-C8-C9 -94° | 0.041
- 3: C1-N2-C4-C5 147°; C4-C5-C6-C7 -179°; C6-C7-C8-C9 -27° | 0.073
- 4: C1-N2-C4-C5 144°; C4-C5-C6-C7 -33°; C6-C7-C8-C9 145° | 0.112
- 5: C1-N2-C4-C5 -11°; C4-C5-C6-C7 -34°; C6-C7-C8-C9 -91° | 0.185

CN(C)/C=C\C=C/C1CC1:

- 1: C1-N2-C4-C5 -37°; C4-C5-C6-C7 -46°; C6-C7-C8-C9 -148° | 0.000
- 2: C1-N2-C4-C5 5°; C4-C5-C6-C7 176°; C6-C7-C8-C9 147° | 0.025
- 3: C1-N2-C4-C5 4°; C4-C5-C6-C7 179°; C6-C7-C8-C9 65° | 0.028
- 4: C1-N2-C4-C5 -12°; C4-C5-C6-C7 -53°; C6-C7-C8-C9 -148° | 0.043

C=CC[C@H](O)/C=C/S(C)(=O)=O:

- 1: C1-C2-C3-C4 107°; C2-C3-C4-O5 -61°; C3-C4-O5-H18 43°; C3-C4-C6-C7 115°; C6-C7-S8-C9 -116° | 0.000
- 2: C1-C2-C3-C4 -104°; C2-C3-C4-O5 60°; C3-C4-O5-H18 -40°; C3-C4-C6-C7 122°; C6-C7-S8-C9 -116° | 0.009
- 3: C1-C2-C3-C4 -15°; C2-C3-C4-O5 -63°; C3-C4-O5-H18 44°; C3-C4-C6-C7 117°; C6-C7-S8-C9 -114° | 0.061
- 4: C1-C2-C3-C4 120°; C2-C3-C4-O5 59°; C3-C4-O5-H18 173°; C3-C4-C6-C7 112°; C6-C7-S8-C9 111° | 0.069